Heats of reaction, computed (isolated molecules, 298.15 K, ±2 to 5 kJ/mol)

reaction	heat of reaction (kJ/mol)
COC(=O)c1cc(C(=O)O)nnc1C#C[Si](C)(CCl)CC=O + ClCl (chlorine) -> COC(=O)c1cc(C(=O)O)nnc1C#C[Si](CCl)(CCl)CC=O + Cl (hydrogen chloride)	-92
COC(=O)c1cc(C(=O)O)nnc1C#C[Si](C)(CCl)CC=O + OO (hydrogen peroxide) -> COC(=O)c1cc(C(=O)O)nnc1C#C[Si](C)(CCl)CC(=O)O + O (water)	-374
COC(=O)c1cc(C(=O)O)nnc1C#C[Si](C)(CCl)CC=O + ClCl (chlorine) -> COC(=O)c1c(C#C[Si](C)(CCl)CC=O)nnc(C(=O)O)c1Cl + Cl (hydrogen chloride)	-76
COC(=O)c1cc(C(=O)O)nnc1C#C[Si](C)(CCl)CC=O + O (water) -> CO (methanol) + C[Si](C#Cc1nnc(C(=O)O)cc1C(=O)O)(CCl)CC=O	35
O=CCN=CC(=O)O + [H][H] (hydrogen) -> O=CCNCC(=O)O	-102
O=CCN=CC(=O)O + C (methane) -> CC=NCC=O + O=CO (formic acid)	17
O=CCN=CC(=O)O + CO (methanol) -> COC(=O)C=NCC=O + O (water)	-14
O=CCN=CC(=O)O + NO (hydroxylamine) -> O=C(O)C=NCC=NO + O (water)	-59